## Computed electron affinities of radicals (gas phase, 298.15 K, machine-learned potential, ±0.5 kcal/mol)

| radical | anion | electron affinity (kcal/mol) |
| --- | --- | --- |
| COC1=NN=C(C)[N]1 | COc1nnc(C)[n-]1 | 64.8 |
| COc1nnc([S])[nH]1 | COc1nnc([S-])[nH]1 | 60.8 |
| COC1=NN=C(S)[N]1 | COc1nnc(S)[n-]1 | 67.1 |
| COC1=NN=C[N]1 | COc1nnc[n-]1 | 68.6 |